Geometry and vibrations, calculated (gas phase, Å, at the energy minimum)

C[Si](C)(C/C=N/c1cnon1)c1ccc2nnsc2c1, C12H13N5OSSi

33
C[Si](C)(C/C=N/c1cnon1)c1ccc2nnsc2c1
C -1.989 -2.509 1.626
Si -0.770 -1.577 0.572
C 0.740 -2.590 0.181
C -1.620 -1.136 -1.075
C -0.788 -0.178 -1.826
N 0.057 -0.559 -2.710
C 0.903 0.419 -3.219
C 1.325 0.576 -4.568
N 2.153 1.574 -4.639
O 2.284 2.041 -3.359
N 1.508 1.320 -2.488
C -0.264 0.026 1.401
C -0.976 0.548 2.511
C -0.645 1.754 3.093
C 0.424 2.476 2.550
N 0.869 3.704 3.000
N 1.850 4.164 2.336
S 2.343 3.126 1.065
C 1.143 1.977 1.454
C 0.807 0.745 0.881
H -2.906 -1.939 1.780
H -2.260 -3.451 1.146
H -1.567 -2.742 2.604
H 1.308 -2.806 1.086
H 1.395 -2.066 -0.516
H 0.460 -3.537 -0.283
H -1.742 -2.060 -1.642
H -2.598 -0.706 -0.852
H -0.870 0.879 -1.560
H 1.044 0.013 -5.440
H -1.803 -0.017 2.920
H -1.185 2.150 3.941
H 1.371 0.383 0.031

Frequencies (harmonic, cm-1): 13, 27, 36, 46, 66, 98, 113, 129, 147, 159, 171, 184, 196, 200, 206, 250, 296, 337, 343, 380, 399, 422, 434, 485, 506, 540, 565, 617, 623, 627, 655, 689, 697, 702, 731, 747, 759, 769, 791, 807, 830, 841, 860, 869, 881, 890, 908, 922, 925, 984, 995, 1009, 1053, 1070, 1076, 1141, 1148, 1154, 1200, 1208, 1251, 1291, 1298, 1301, 1328, 1366, 1376, 1416, 1441, 1448, 1457, 1461, 1467, 1471, 1475, 1481, 1580, 1589, 1627, 1685, 3030, 3031, 3047, 3060, 3113, 3114, 3116, 3116, 3119, 3178, 3187, 3211, 3281
Zero-point energy: 6.530 eV
Entropy at 298.15 K (vibrations below 60 cm^-1 counted as 60): 602.1 J/(mol K)
Rotational constants (GHz): 0.315, 0.251, 0.151

Cl[C@H]1N[C@H]1c1ccncc1, C7H7ClN2

17
Cl[C@H]1N[C@H]1c1ccncc1
Cl -0.145 2.630 -1.236
C -0.051 2.419 0.499
N -1.174 1.878 1.225
C 0.044 1.056 1.084
C 0.100 -0.170 0.252
C -0.857 -0.522 -0.693
C -0.696 -1.702 -1.409
N 0.331 -2.539 -1.252
C 1.245 -2.196 -0.341
C 1.172 -1.042 0.427
H 0.457 3.252 0.958
H -1.889 1.563 0.577
H 0.603 0.977 2.008
H -1.721 0.096 -0.890
H -1.434 -1.989 -2.148
H 2.073 -2.881 -0.216
H 1.942 -0.828 1.155

Frequencies (harmonic, cm-1): 40, 93, 178, 226, 343, 385, 397, 413, 553, 614, 676, 698, 753, 791, 828, 839, 874, 921, 977, 1002, 1010, 1081, 1088, 1097, 1123, 1147, 1165, 1225, 1248, 1274, 1302, 1335, 1361, 1420, 1453, 1537, 1611, 1650, 3154, 3174, 3177, 3194, 3198, 3201, 3515
Zero-point energy: 3.555 eV
Entropy at 298.15 K (vibrations below 60 cm^-1 counted as 60): 380.7 J/(mol K)
Rotational constants (GHz): 2.361, 0.752, 0.677

Cl[C@H]1N[C@@H]1c1ccncc1, C7H7ClN2

17
Cl[C@H]1N[C@@H]1c1ccncc1
Cl -3.291 1.978 0.699
C -1.922 0.919 0.973
N -2.110 -0.508 0.907
C -1.363 0.169 -0.176
C 0.088 -0.113 -0.272
C 0.815 0.305 -1.382
C 2.182 0.061 -1.422
N 2.854 -0.560 -0.450
C 2.144 -0.963 0.607
C 0.775 -0.767 0.746
H -1.282 1.284 1.762
H -3.051 -0.724 0.599
H -1.881 0.326 -1.113
H 0.330 0.813 -2.205
H 2.767 0.379 -2.275
H 2.699 -1.473 1.384
H 0.247 -1.128 1.616

Frequencies (harmonic, cm-1): 46, 86, 146, 241, 293, 356, 385, 434, 539, 602, 676, 734, 770, 812, 831, 881, 893, 925, 984, 1006, 1008, 1024, 1088, 1098, 1108, 1132, 1184, 1228, 1243, 1262, 1281, 1310, 1359, 1433, 1458, 1534, 1611, 1651, 3164, 3173, 3176, 3192, 3193, 3208, 3528
Zero-point energy: 3.551 eV
Entropy at 298.15 K (vibrations below 60 cm^-1 counted as 60): 384.6 J/(mol K)
Rotational constants (GHz): 3.489, 0.550, 0.507

COC/C=N/CC(=O)OC, C6H11NO3

21
COC/C=N/CC(=O)OC
C 0.718 2.730 -1.031
O 0.862 2.151 -2.318
C -0.159 1.215 -2.588
C 0.016 -0.019 -1.754
N -0.911 -0.449 -1.005
C -0.598 -1.604 -0.191
C -0.217 -1.157 1.205
O 0.329 -0.120 1.471
O -0.523 -2.099 2.107
C -0.111 -1.792 3.445
H -0.236 3.257 -0.952
H 1.532 3.438 -0.915
H 0.770 1.980 -0.238
H -0.069 0.965 -3.645
H -1.151 1.634 -2.399
H 1.000 -0.500 -1.805
H 0.253 -2.181 -0.575
H -1.459 -2.264 -0.130
H -0.596 -0.883 3.788
H 0.967 -1.660 3.486
H -0.418 -2.641 4.044

Frequencies (harmonic, cm-1): 32, 38, 68, 78, 134, 152, 181, 221, 239, 284, 352, 372, 396, 502, 555, 616, 729, 871, 932, 960, 995, 1037, 1040, 1099, 1122, 1169, 1186, 1190, 1216, 1227, 1238, 1259, 1307, 1359, 1387, 1410, 1480, 1481, 1487, 1495, 1497, 1506, 1509, 1522, 1732, 1803, 2993, 3009, 3018, 3027, 3068, 3078, 3097, 3128, 3148, 3151, 3184
Zero-point energy: 4.734 eV
Entropy at 298.15 K (vibrations below 60 cm^-1 counted as 60): 450.2 J/(mol K)
Rotational constants (GHz): 3.013, 0.593, 0.512

FC(F)(F)O[C@H]1CC[C@H](OC(F)(F)F)NC1, C7H9F6NO2

25
FC(F)(F)O[C@H]1CC[C@H](OC(F)(F)F)NC1
F -1.850 0.880 -3.780
C -1.604 -0.156 -2.997
F -2.778 -0.680 -2.614
F -0.994 -1.097 -3.728
O -0.863 0.254 -1.967
C -0.566 -0.762 -0.967
C 0.904 -0.630 -0.623
C 1.180 0.716 0.034
C 0.252 0.958 1.219
O 0.509 0.029 2.306
C 1.710 0.047 2.885
F 2.629 -0.660 2.207
F 1.609 -0.496 4.086
F 2.206 1.283 3.020
N -1.140 0.755 0.928
C -1.433 -0.505 0.255
H -0.779 -1.743 -1.390
H 1.163 -1.440 0.061
H 1.506 -0.750 -1.523
H 0.983 1.520 -0.678
H 2.223 0.798 0.330
H 0.376 1.968 1.605
H -1.486 1.538 0.391
H -1.271 -1.318 0.964
H -2.484 -0.507 -0.021

Frequencies (harmonic, cm-1): 27, 40, 49, 56, 91, 129, 151, 192, 227, 327, 339, 375, 400, 440, 445, 458, 479, 518, 573, 575, 617, 631, 645, 675, 690, 724, 748, 841, 851, 885, 908, 914, 955, 996, 1041, 1057, 1075, 1098, 1138, 1181, 1182, 1196, 1208, 1238, 1255, 1273, 1298, 1307, 1332, 1362, 1364, 1379, 1402, 1409, 1422, 1438, 1483, 1495, 1497, 1507, 3059, 3063, 3066, 3095, 3100, 3114, 3122, 3131, 3566
Zero-point energy: 4.892 eV
Entropy at 298.15 K (vibrations below 60 cm^-1 counted as 60): 501.9 J/(mol K)
Rotational constants (GHz): 1.518, 0.220, 0.215

FC(F)(F)O[C@H]1CC[C@@H](OC(F)(F)F)NC1, C7H9F6NO2

25
FC(F)(F)O[C@H]1CC[C@@H](OC(F)(F)F)NC1
F 0.533 -4.088 1.153
C 0.552 -2.945 1.852
F 1.835 -2.554 1.893
F 0.161 -3.211 3.085
O -0.256 -2.016 1.340
C 0.080 -1.554 0.007
C -1.222 -1.088 -0.635
C -1.484 0.374 -0.301
C -0.377 1.253 -0.871
O -0.259 2.373 0.087
C 0.164 3.524 -0.430
F 1.336 3.403 -1.085
F -0.697 4.044 -1.315
F 0.332 4.400 0.544
N 0.819 0.505 -1.009
C 1.081 -0.396 0.101
H 0.495 -2.393 -0.550
H -2.032 -1.720 -0.276
H -1.149 -1.219 -1.713
H -1.495 0.505 0.781
H -2.449 0.707 -0.675
H -0.644 1.694 -1.830
H 1.610 1.075 -1.264
H 2.103 -0.757 0.031
H 0.963 0.084 1.078

Frequencies (harmonic, cm-1): 22, 28, 34, 78, 93, 121, 155, 205, 244, 277, 325, 365, 368, 418, 448, 460, 502, 513, 568, 595, 612, 627, 638, 661, 686, 694, 729, 826, 836, 874, 915, 948, 983, 990, 1015, 1066, 1085, 1135, 1144, 1168, 1181, 1196, 1212, 1232, 1267, 1276, 1303, 1314, 1328, 1346, 1360, 1376, 1394, 1408, 1419, 1436, 1486, 1496, 1514, 1521, 3018, 3068, 3075, 3097, 3102, 3126, 3130, 3134, 3607
Zero-point energy: 4.889 eV
Entropy at 298.15 K (vibrations below 60 cm^-1 counted as 60): 502.4 J/(mol K)
Rotational constants (GHz): 1.303, 0.210, 0.203